**Bond strengths (computed, isolated molecules, 298.15 K, ±0.02 eV)**

**C[Si](C)(C)CC(=O)CC(O)CO**

{"bond": "C-Si", "radicals_formed": "[CH3] + C[Si](C)CC(=O)CC(O)CO", "bond_dissociation_enthalpy_ev": 4.055}
{"bond": "C-Si", "radicals_formed": "C[Si](C)C + [CH2]C(=O)CC(O)CO", "bond_dissociation_enthalpy_ev": 3.841}
{"bond": "C-C", "radicals_formed": "[CH2][Si](C)(C)C + O=[C]CC(O)CO", "bond_dissociation_enthalpy_ev": 3.762}
{"bond": "C-C", "radicals_formed": "C[Si](C)(C)C[C]=O + [CH2]C(O)CO", "bond_dissociation_enthalpy_ev": 3.762}
{"bond": "C-C", "radicals_formed": "[CH2]C(=O)C[Si](C)(C)C + O[CH]CO", "bond_dissociation_enthalpy_ev": 3.648}
{"bond": "C-O", "radicals_formed": "C[Si](C)(C)CC(=O)C[CH]CO + [OH]", "bond_dissociation_enthalpy_ev": 4.319}
{"bond": "C-C", "radicals_formed": "C[Si](C)(C)CC(=O)C[CH]O + [CH2]O", "bond_dissociation_enthalpy_ev": 3.722}
{"bond": "C-O", "radicals_formed": "[CH2]C(O)CC(=O)C[Si](C)(C)C + [OH]", "bond_dissociation_enthalpy_ev": 4.239}
{"bond": "C-H", "radicals_formed": "[CH2][Si](C)(C)CC(=O)CC(O)CO + [H]", "bond_dissociation_enthalpy_ev": 4.389}
{"bond": "C-H", "radicals_formed": "C[Si](C)(C)[CH]C(=O)CC(O)CO + [H]", "bond_dissociation_enthalpy_ev": 4.122}
{"bond": "C-H", "radicals_formed": "C[Si](C)(C)CC(=O)[CH]C(O)CO + [H]", "bond_dissociation_enthalpy_ev": 4.046}
{"bond": "C-H", "radicals_formed": "C[Si](C)(C)CC(=O)C[C](O)CO + [H]", "bond_dissociation_enthalpy_ev": 4.106}
{"bond": "O-H", "radicals_formed": "C[Si](C)(C)CC(=O)CC([O])CO + [H]", "bond_dissociation_enthalpy_ev": 4.765}
{"bond": "C-H", "radicals_formed": "C[Si](C)(C)CC(=O)CC(O)[CH]O + [H]", "bond_dissociation_enthalpy_ev": 4.244}
{"bond": "O-H", "radicals_formed": "C[Si](C)(C)CC(=O)CC(O)C[O] + [H]", "bond_dissociation_enthalpy_ev": 4.613}

**CN(C)C1COC(S(C)(=O)=O)C1**

{"bond": "C-N", "radicals_formed": "[CH3] + C[N]C1COC(S(C)(=O)=O)C1", "bond_dissociation_enthalpy_ev": 3.409}
{"bond": "C-N", "radicals_formed": "C[N]C + CS(=O)(=O)C1C[CH]CO1", "bond_dissociation_enthalpy_ev": 3.396}
{"bond": "C-S", "radicals_formed": "CN(C)C1C[CH]OC1 + C[S](=O)=O", "bond_dissociation_enthalpy_ev": 2.958}
{"bond": "C-S", "radicals_formed": "CN(C)C1COC([S](=O)=O)C1 + [CH3]", "bond_dissociation_enthalpy_ev": 3.052}
{"bond": "C-H", "radicals_formed": "[CH2]N(C)C1COC(S(C)(=O)=O)C1 + [H]", "bond_dissociation_enthalpy_ev": 3.995}
{"bond": "C-H", "radicals_formed": "CN(C)[C]1COC(S(C)(=O)=O)C1 + [H]", "bond_dissociation_enthalpy_ev": 3.991}
{"bond": "C-H", "radicals_formed": "CN(C)C1[CH]OC(S(C)(=O)=O)C1 + [H]", "bond_dissociation_enthalpy_ev": 4.178}
{"bond": "C-H", "radicals_formed": "CN(C)C1CO[C](S(C)(=O)=O)C1 + [H]", "bond_dissociation_enthalpy_ev": 4.127}
{"bond": "C-H", "radicals_formed": "[CH2]S(=O)(=O)C1CC(N(C)C)CO1 + [H]", "bond_dissociation_enthalpy_ev": 4.539}
{"bond": "C-H", "radicals_formed": "CN(C)C1[CH]C(S(C)(=O)=O)OC1 + [H]", "bond_dissociation_enthalpy_ev": 4.284}

**CC(=O)CCC(N)C#N**

{"bond": "C-C", "radicals_formed": "[CH3] + N#CC(N)CC[C]=O", "bond_dissociation_enthalpy_ev": 3.712}
{"bond": "C-C", "radicals_formed": "C[C]=O + [CH2]CC(N)C#N", "bond_dissociation_enthalpy_ev": 3.665}
{"bond": "C-C", "radicals_formed": "[CH2]C(C)=O + [CH2]C(N)C#N", "bond_dissociation_enthalpy_ev": 3.765}
{"bond": "C-C", "radicals_formed": "[CH2]CC(C)=O + N#C[CH]N", "bond_dissociation_enthalpy_ev": 3.265}
{"bond": "C-N", "radicals_formed": "CC(=O)CC[CH]C#N + [NH2]", "bond_dissociation_enthalpy_ev": 3.400}
{"bond": "C-C", "radicals_formed": "CC(=O)CC[CH]N + [C]#N", "bond_dissociation_enthalpy_ev": 4.863}
{"bond": "C-H", "radicals_formed": "[CH2]C(=O)CCC(N)C#N + [H]", "bond_dissociation_enthalpy_ev": 4.222}
{"bond": "C-H", "radicals_formed": "CC(=O)[CH]CC(N)C#N + [H]", "bond_dissociation_enthalpy_ev": 4.038}
{"bond": "C-H", "radicals_formed": "CC(=O)C[CH]C(N)C#N + [H]", "bond_dissociation_enthalpy_ev": 4.361}
{"bond": "C-H", "radicals_formed": "CC(=O)CC[C](N)C#N + [H]", "bond_dissociation_enthalpy_ev": 3.518}
{"bond": "N-H", "radicals_formed": "CC(=O)CCC([NH])C#N + [H]", "bond_dissociation_enthalpy_ev": 4.438}

**CSC(C)CCS**

{"bond": "C-S", "radicals_formed": "[CH3] + CC([S])CCS", "bond_dissociation_enthalpy_ev": 3.198}
{"bond": "C-S", "radicals_formed": "C[S] + C[CH]CCS", "bond_dissociation_enthalpy_ev": 3.143}
{"bond": "C-C", "radicals_formed": "CS[CH]CCS + [CH3]", "bond_dissociation_enthalpy_ev": 3.581}
{"bond": "C-C", "radicals_formed": "C[CH]SC + [CH2]CS", "bond_dissociation_enthalpy_ev": 3.549}
{"bond": "C-C", "radicals_formed": "[CH2]C(C)SC + [CH2]S", "bond_dissociation_enthalpy_ev": 3.594}
{"bond": "C-S", "radicals_formed": "[CH2]CC(C)SC + [SH]", "bond_dissociation_enthalpy_ev": 3.274}
{"bond": "C-H", "radicals_formed": "[CH2]SC(C)CCS + [H]", "bond_dissociation_enthalpy_ev": 4.054}
{"bond": "C-H", "radicals_formed": "CS[C](C)CCS + [H]", "bond_dissociation_enthalpy_ev": 4.016}
{"bond": "C-H", "radicals_formed": "[CH2]C(CCS)SC + [H]", "bond_dissociation_enthalpy_ev": 4.366}
{"bond": "C-H", "radicals_formed": "CSC(C)[CH]CS + [H]", "bond_dissociation_enthalpy_ev": 4.226}
{"bond": "C-H", "radicals_formed": "CSC(C)C[CH]S + [H]", "bond_dissociation_enthalpy_ev": 4.081}
{"bond": "S-H", "radicals_formed": "CSC(C)CC[S] + [H]", "bond_dissociation_enthalpy_ev": 3.680}